## Deprotonation enthalpy by substituent (calculated, isolated molecules, 298.15 K, machine-learned potential, ±0.4 kcal/mol)

substituent: molecule | product | deprotonation enthalpy (kcal/mol)
propargyl: C#CCCC(N)O | C#CCCC(N)[O-] | 364.8
H: CC(N)O | CC(N)[O-] | 372.1
allyl: C=CCCC(N)O | C=CCCC(N)[O-] | 368.1
acetoxy: CC(=O)OCC(N)O | CC(=O)OCC(N)[O-] | 366.1
formyl: NC(O)CC=O | NC([O-])CC=O | 362.4